**Bond strengths (computed, gas phase, 298.15 K, machine-learned potential, ±0.5 kcal/mol)**

C#Cc1nccc(N(C)C)n1

| bond | radicals formed | bond dissociation enthalpy (kcal/mol) |
| --- | --- | --- |
| C-N | C#Cc1nccc([N]C)n1 + [CH3] | 79.5 |
| C-H | C#Cc1nccc(N([CH2])C)n1 + [H] | 91.2 |
| C-N | C#Cc1n[c]ccn1 + C[N]C | 99.6 |
| C-H | C#Cc1n[c]cc(N(C)C)n1 + [H] | 107.2 |
| C-H | C#Cc1nc[c]c(N(C)C)n1 + [H] | 112.7 |
| C-C | [C]#C + CN(C)c1ccn[c]n1 | 132.2 |
| C-H | [C]#Cc1nccc(N(C)C)n1 + [H] | 133.6 |

C#Cc1nccc(OC(C)=O)n1

| bond | radicals formed | bond dissociation enthalpy (kcal/mol) |
| --- | --- | --- |
| C-O | C#Cc1nccc([O])n1 + C[C]=O | 86.3 |
| C-C | C#Cc1nccc(O[C]=O)n1 + [CH3] | 92.9 |
| C-O | C#Cc1n[c]ccn1 + CC([O])=O | 98.1 |
| C-H | C#Cc1nccc(OC([CH2])=O)n1 + [H] | 98.5 |
| C-H | C#Cc1n[c]cc(OC(C)=O)n1 + [H] | 108.1 |
| C-H | C#Cc1nc[c]c(OC(C)=O)n1 + [H] | 114.8 |
| C-C | [C]#C + CC(=O)Oc1ccn[c]n1 | 133.2 |
| C-H | [C]#Cc1nccc(OC(C)=O)n1 + [H] | 134.0 |

C=Cc1ccnc(C(=O)O)n1

| bond | radicals formed | bond dissociation enthalpy (kcal/mol) |
| --- | --- | --- |
| C-C | C=Cc1ccn[c]n1 + O=[C]O | 99.1 |
| C-H | C=[C]c1ccnc(C(=O)O)n1 + [H] | 107.4 |
| C-H | C=Cc1c[c]nc(C(=O)O)n1 + [H] | 108.5 |
| C-O | C=Cc1ccnc([C]=O)n1 + [OH] | 110.1 |
| O-H | C=Cc1ccnc(C([O])=O)n1 + [H] | 110.4 |
| C-H | [CH]=Cc1ccnc(C(=O)O)n1 + [H] | 112.0 |
| C-C | [CH]=C + O=C(O)c1n[c]ccn1 | 114.0 |
| C-H | C=Cc1[c]cnc(C(=O)O)n1 + [H] | 114.9 |

C=Cc1ccnc(C)n1

| bond | radicals formed | bond dissociation enthalpy (kcal/mol) |
| --- | --- | --- |
| C-H | [CH2]c1nccc(C=C)n1 + [H] | 92.6 |
| C-C | C=Cc1ccn[c]n1 + [CH3] | 102.3 |
| C-H | C=Cc1c[c]nc(C)n1 + [H] | 106.3 |
| C-H | C=[C]c1ccnc(C)n1 + [H] | 106.8 |
| C-H | [CH]=Cc1ccnc(C)n1 + [H] | 111.6 |
| C-C | [CH]=C + Cc1n[c]ccn1 | 111.9 |
| C-H | C=Cc1[c]cnc(C)n1 + [H] | 114.3 |

C=Cc1ccnc(C=O)n1

| bond | radicals formed | bond dissociation enthalpy (kcal/mol) |
| --- | --- | --- |
| C-C | C=Cc1ccn[c]n1 + [CH]=O | 91.0 |
| C-H | C=Cc1ccnc([C]=O)n1 + [H] | 91.2 |
| C-H | C=Cc1c[c]nc(C=O)n1 + [H] | 107.0 |
| C-H | C=[C]c1ccnc(C=O)n1 + [H] | 107.0 |
| C-H | [CH]=Cc1ccnc(C=O)n1 + [H] | 111.4 |
| C-C | [CH]=C + O=Cc1n[c]ccn1 | 112.8 |
| C-H | C=Cc1[c]cnc(C=O)n1 + [H] | 114.1 |

C=Cc1ccnc(Cc2ccccc2)n1

| bond | radicals formed | bond dissociation enthalpy (kcal/mol) |
| --- | --- | --- |
| C-H | C=Cc1ccnc([CH]c2ccccc2)n1 + [H] | 82.7 |
| C-C | C=Cc1ccn[c]n1 + [CH2]c1ccccc1 | 89.7 |
| C-C | [CH2]c1nccc(C=C)n1 + [c]1ccccc1 | 93.5 |
| C-H | C=Cc1c[c]nc(Cc2ccccc2)n1 + [H] | 106.5 |
| C-H | C=[C]c1ccnc(Cc2ccccc2)n1 + [H] | 106.9 |
| C-H | [CH]=Cc1ccnc(Cc2ccccc2)n1 + [H] | 111.6 |
| C-C | [CH]=C + [c]1ccnc(Cc2ccccc2)n1 | 112.2 |
| C-H | C=Cc1ccnc(Cc2c[c]ccc2)n1 + [H] | 112.5 |
| C-H | C=Cc1ccnc(Cc2cc[c]cc2)n1 + [H] | 112.8 |
| C-H | C=Cc1ccnc(Cc2[c]cccc2)n1 + [H] | 112.9 |
| C-H | C=Cc1[c]cnc(Cc2ccccc2)n1 + [H] | 114.4 |

C=Cc1ccnc(S(C)(=O)=O)n1

| bond | radicals formed | bond dissociation enthalpy (kcal/mol) |
| --- | --- | --- |
| C-S | C=Cc1ccn[c]n1 + C[S](=O)=O | 74.1 |
| C-S | C=Cc1ccnc([S](=O)=O)n1 + [CH3] | 74.1 |
| C-H | [CH2]S(=O)(=O)c1nccc(C=C)n1 + [H] | 105.0 |
| C-H | C=Cc1c[c]nc(S(C)(=O)=O)n1 + [H] | 108.3 |
| C-H | C=[C]c1ccnc(S(C)(=O)=O)n1 + [H] | 111.6 |
| C-H | [CH]=Cc1ccnc(S(C)(=O)=O)n1 + [H] | 111.9 |
| C-C | [CH]=C + CS(=O)(=O)c1n[c]ccn1 | 114.5 |
| C-H | C=Cc1[c]cnc(S(C)(=O)=O)n1 + [H] | 114.7 |

C=Cc1ccnc(S)n1

| bond | radicals formed | bond dissociation enthalpy (kcal/mol) |
| --- | --- | --- |
| C-S | C=Cc1ccn[c]n1 + [SH] | 87.0 |
| S-H | C=Cc1ccnc([S])n1 + [H] | 89.5 |
| C-H | C=Cc1c[c]nc(S)n1 + [H] | 107.1 |
| C-H | C=[C]c1ccnc(S)n1 + [H] | 111.3 |
| C-H | [CH]=Cc1ccnc(S)n1 + [H] | 111.7 |
| C-C | [CH]=C + Sc1n[c]ccn1 | 112.9 |
| C-H | C=Cc1[c]cnc(S)n1 + [H] | 115.0 |